Isomers, computed (gas phase, 298.15 K):

**C5H10N2O2 (±0.008 eV)**

isomer,enthalpy above the lowest of these (eV)
NCC(=O)/C=C\[C@@H](N)O,0.000
NCC(=O)/C=C/[C@@H](N)O,0.033

**C10H19NO (±0.01 eV)**

isomer,enthalpy above the lowest of these (eV)
CC[C@@H]1C[C@@H](N(C)C)CCC1=O,0.000
CC[C@@H]1C[C@H](N(C)C)CCC1=O,0.036

**C14H19F3O4 (±0.013 eV)**

isomer,enthalpy above the lowest of these (eV)
COC(=O)[C@@]1(O)CCC[C@H]2C[C@@](C=O)(C(F)(F)F)CC[C@@H]21,0.000
COC(=O)[C@@]1(O)CCC[C@@H]2C[C@@](C=O)(C(F)(F)F)CC[C@H]21,0.149
COC(=O)[C@@]1(O)CCC[C@@H]2C[C@](C=O)(C(F)(F)F)CC[C@H]21,0.274
COC(=O)[C@@]1(O)CCC[C@@H]2C[C@@](C=O)(C(F)(F)F)CC[C@@H]21,0.275

**C6H9FO3S (±0.009 eV)**

isomer,enthalpy above the lowest of these (eV)
CS(=O)(=O)[C@@H]1CC[C@@H](F)C1=O,0.000
CS(=O)(=O)[C@@H]1CC[C@H](F)C1=O,0.029

**C9H8O3 (±0.02 eV)**

isomer,enthalpy above the lowest of these (eV)
C=C(/C=C/C(=O)O)c1ccco1,0.000
O=C(O)C=C=CCc1ccco1,0.752
O=C=C(C[C@@H]1CO1)c1ccco1,1.824

**C6H5F3O3 (±0.01 eV)**

isomer,enthalpy above the lowest of these (eV)
O=C(O)/C=C/C(=O)CC(F)(F)F,0.000
O=C(O)/C=C\C(=O)CC(F)(F)F,0.097

**C16H18O (±0.012 eV)**

isomer,enthalpy above the lowest of these (eV)
C=CC/C=C/C=C/C=C/c1ccc(OC)cc1,0.000
C=CC/C=C/C=C\C=C\c1ccc(OC)cc1,0.062
C=CC/C=C/C=C/C=C\c1ccc(OC)cc1,0.108
C=CC/C=C/C=C\C=C/c1ccc(OC)cc1,0.173

**C12H13BrO2 (±0.011 eV)**

isomer,enthalpy above the lowest of these (eV)
C=C(Br)CO/C=C\c1ccc(OC)cc1,0.000
C=C(Br)CO/C=C/c1ccc(OC)cc1,0.035